**Geometry and vibrations, computed (gas phase, Å, at the energy minimum)**

C[C@H](CCc1ccccc1)OC(=O)CP(C)C, C14H21O2P:

38
C14H21O2P
C 2.4632 -0.2149 0.0279
H -2.3445 0.8413 1.0066
H 0.3560 0.6696 1.4927
H 1.1976 -0.5718 -3.9633
H -0.4291 -1.1276 -3.5581
C -2.8159 0.1327 1.6864
H 2.6047 -1.7538 -1.4785
C 0.6178 -1.1792 -3.2687
C -1.9107 -2.0828 0.2100
C 2.2482 -0.7243 -1.3996
H 1.9359 -0.8665 0.7246
C -1.2521 -1.2157 -0.8208
H 0.7142 4.8497 0.6126
H 0.4185 0.3491 -1.7710
H -2.9472 0.6170 2.6542
H -2.9657 -2.1819 -0.0437
O 0.0550 -1.4968 -0.9378
H -3.8657 -2.4923 2.2908
H -1.4333 -3.0613 0.2359
H -2.4727 -3.4426 2.8538
H 0.9604 -2.2112 -3.3428
H -3.0369 -2.0687 3.8017
H -3.7933 -0.1386 1.2849
H 3.5309 2.0622 -1.0090
C 1.0694 3.8349 0.5030
H 2.8360 -0.1250 -2.0989
C 2.1962 3.5673 -0.2691
C 2.6508 2.2617 -0.4096
C 0.8060 -0.6657 -1.8579
H -0.4649 2.9880 1.7419
H 2.7215 4.3756 -0.7585
P -1.7328 -1.3319 1.9010
H 3.5269 -0.2829 0.2639
C 0.8684 1.4829 0.9931
C 1.9916 1.2024 0.2173
O -1.8171 -0.3469 -1.4388
C 0.4085 2.7892 1.1359
C -2.8957 -2.4410 2.7876

Frequencies (harmonic, cm-1): 22, 32, 38, 48, 55, 76, 87, 140, 157, 188, 189, 201, 213, 219, 233, 266, 273, 296, 354, 389, 412, 417, 458, 489, 512, 588, 593, 629, 679, 707, 714, 730, 755, 773, 790, 809, 829, 842, 864, 882, 903, 911, 938, 954, 970, 971, 990, 994, 1006, 1018, 1026, 1051, 1075, 1116, 1129, 1136, 1170, 1172, 1200, 1206, 1211, 1235, 1274, 1303, 1319, 1327, 1335, 1344, 1358, 1380, 1397, 1413, 1418, 1455, 1464, 1468, 1476, 1478, 1480, 1486, 1496, 1499, 1510, 1534, 1632, 1654, 1777, 3025, 3027, 3033, 3043, 3045, 3060, 3075, 3090, 3100, 3115, 3115, 3121, 3128, 3129, 3131, 3140, 3162, 3164, 3182, 3190, 3204
Zero-point energy: 849 kJ/mol
Entropy at 298.15 K (vibrations below 60 cm^-1 counted as 60): 588.5 J/(mol K)
Rotational constants (GHz): 0.540, 0.301, 0.231

CCN1CS[C@H]2CC[C@H]3CC[C@H](OC(F)(F)F)[C@@H](OC)C[C@]32C1, C16H26F3NO2S:

49
C16H26F3NO2S
H -1.2794 -2.8330 0.6808
C 1.9319 3.6927 -1.1593
C 1.5286 0.2088 0.1992
C -1.2448 0.0192 -0.7772
O -1.3821 -1.0732 -2.8663
C -1.3712 -1.3406 -1.4388
H 1.6514 -2.2212 1.0860
H -1.8901 2.5058 -0.2397
H 1.4293 -0.1385 -0.8274
H 0.6903 -1.9688 -1.4710
H -0.6306 -2.9085 2.8140
C 0.2472 -2.2661 2.7463
C -0.9425 -0.0087 0.7185
F -2.1973 -1.3312 -4.8432
C 0.0137 -0.9098 3.4387
H 1.0671 -2.7959 3.2305
H 2.2332 4.3451 -0.3420
C -2.3504 -1.6589 -3.5696
F -3.5770 -1.2955 -3.1897
H -1.1194 1.0021 1.0826
F -2.3156 -3.0014 -3.4821
H -1.0392 -0.6280 3.4203
H 0.8647 3.8267 -1.3313
H -0.4673 0.5827 -1.3025
C -0.2514 -2.8018 0.3085
H -2.3405 -1.7554 -1.1531
S 0.6588 1.7859 2.8193
H 2.5296 -0.1060 0.5452
C 0.4809 -0.4236 1.1166
H 2.8005 1.9172 1.7604
H -1.6792 -0.6499 1.2080
C 2.2367 2.2318 -0.8802
C 0.8248 0.0155 2.5539
H 2.0283 1.6510 -1.7797
H 1.7596 3.3148 1.4196
C 0.6021 -1.9610 1.2587
H 3.3086 2.1020 -0.6588
C -0.2780 -2.3587 -1.1541
H 0.1096 -3.8304 0.3641
H -0.4849 -3.2191 -1.7890
C -2.3748 2.0588 -1.1120
H 1.8848 -0.2220 2.7077
O -2.4925 0.6577 -0.9899
H 2.4704 4.0174 -2.0485
H -1.8004 2.3218 -2.0054
N 1.4106 1.6654 0.1863
H 0.3450 -0.8998 4.4753
H -3.3822 2.4548 -1.2033
C 1.7832 2.2297 1.4738

Frequencies (harmonic, cm-1): 29, 35, 45, 59, 68, 79, 87, 106, 135, 152, 171, 177, 181, 198, 233, 243, 250, 269, 282, 310, 323, 340, 351, 382, 396, 412, 426, 432, 462, 476, 482, 485, 510, 534, 564, 587, 632, 655, 664, 688, 753, 779, 785, 815, 818, 858, 871, 879, 894, 927, 936, 945, 963, 977, 993, 1003, 1017, 1042, 1062, 1075, 1081, 1087, 1093, 1109, 1118, 1134, 1149, 1156, 1163, 1168, 1175, 1177, 1189, 1192, 1220, 1228, 1235, 1240, 1246, 1264, 1265, 1288, 1294, 1298, 1307, 1317, 1320, 1324, 1344, 1347, 1352, 1358, 1361, 1368, 1380, 1384, 1391, 1404, 1410, 1416, 1432, 1442, 1476, 1483, 1485, 1496, 1498, 1501, 1503, 1509, 1510, 1512, 1516, 1517, 1522, 2907, 2926, 2934, 2988, 2999, 3012, 3024, 3029, 3046, 3047, 3054, 3056, 3058, 3064, 3064, 3066, 3074, 3096, 3099, 3108, 3111, 3118, 3120, 3125, 3132, 3137
Zero-point energy: 1097 kJ/mol
Entropy at 298.15 K (vibrations below 60 cm^-1 counted as 60): 650.0 J/(mol K)
Rotational constants (GHz): 0.363, 0.161, 0.134

CC[C@@H]1[C@H]2[C@H](c3ccc([N+](=O)[O-])cc3)[C@@H]12, C12H13NO2:

28
C12H13NO2
H -0.9264 -3.2900 0.0602
C -1.2898 -2.4166 -0.4801
C 2.6423 1.4843 1.8935
H -2.2183 -1.1067 -2.8411
C 1.1559 2.5808 0.3213
C -1.2095 -1.1142 0.2489
H 3.4645 1.5557 2.5874
C 0.2655 -1.0983 0.5096
C 1.9960 0.2815 1.6457
H -3.2600 -3.1381 -0.7955
H 2.3203 -0.6133 2.1591
H -2.1468 -3.5013 -2.0904
O 3.8035 3.8984 2.2821
C 0.9330 0.2062 0.7450
C -2.4536 -2.7153 -1.3978
C -0.2578 -1.4037 -0.8605
C -2.9819 -1.5251 -2.1868
H 0.6839 -1.9228 1.0836
H -3.3337 -0.7310 -1.5296
C 2.2080 2.6165 1.2244
H -0.2987 1.3293 -0.6147
N 2.8799 3.8941 1.4811
H -3.8196 -1.8298 -2.8115
H 0.8505 3.4868 -0.1776
O 2.4759 4.8790 0.8796
C 0.5231 1.3701 0.0869
H -0.0898 -0.8662 -1.7765
H -1.9161 -0.3105 0.3535

Frequencies (harmonic, cm-1): 33, 56, 62, 63, 105, 175, 176, 235, 255, 266, 292, 356, 385, 420, 463, 525, 528, 565, 628, 646, 688, 704, 760, 778, 819, 850, 854, 855, 875, 875, 896, 947, 986, 997, 1029, 1029, 1034, 1076, 1101, 1109, 1126, 1134, 1135, 1142, 1173, 1199, 1232, 1258, 1306, 1315, 1326, 1346, 1383, 1386, 1400, 1416, 1447, 1464, 1499, 1510, 1513, 1539, 1582, 1652, 1654, 3038, 3046, 3068, 3073, 3082, 3120, 3123, 3190, 3190, 3234, 3235, 3248, 3259
Zero-point energy: 595 kJ/mol
Entropy at 298.15 K (vibrations below 60 cm^-1 counted as 60): 487.9 J/(mol K)
Rotational constants (GHz): 2.083, 0.233, 0.213

C[Si](C)(C)[C@H](O)C(=O)Cc1ccccc1, C12H18O2Si:

33
C12H18O2Si
C -2.3672 2.7518 -1.2659
C 2.3080 -2.6745 -0.4071
C -2.2768 0.0665 0.1766
C 1.4703 -3.7312 -0.0683
C 0.9093 0.1276 1.7817
C 0.2864 -2.2789 1.4436
H -3.0842 2.3846 -2.0018
C 1.1491 1.3195 0.8838
H -0.9625 0.2872 -2.8918
C -0.2921 0.6375 -2.1052
H 0.3095 -0.2110 -1.7748
H 2.7994 -0.6094 -0.0840
C -0.0047 2.1908 0.5076
Si -1.2603 1.3697 -0.6938
C 1.1190 -1.2121 1.1050
H 1.4217 3.2328 -0.2147
H -1.7795 3.5475 -1.7197
H 1.6064 -4.7017 -0.5236
H -1.6925 -0.8225 0.4120
H 3.1006 -2.8224 -1.1270
H -3.1016 -0.2428 -0.4684
H -2.9299 3.1786 -0.4346
O 0.4618 3.3530 -0.1562
H -2.7130 0.4506 1.1007
H -0.0992 0.1692 2.1943
H 0.3764 1.3819 -2.5387
H -0.1952 -4.3454 1.1408
H -0.5300 2.4649 1.4329
C 0.4593 -3.5311 0.8643
O 2.2640 1.5939 0.4741
C 2.1396 -1.4238 0.1778
H -0.5042 -2.1287 2.1682
H 1.6122 0.2277 2.6122

Frequencies (harmonic, cm-1): 27, 35, 61, 68, 115, 131, 142, 148, 163, 167, 178, 208, 214, 215, 252, 296, 301, 332, 402, 413, 463, 475, 528, 578, 622, 637, 656, 686, 704, 708, 713, 739, 764, 769, 792, 831, 864, 867, 870, 882, 906, 940, 963, 995, 1011, 1018, 1053, 1068, 1102, 1110, 1155, 1174, 1205, 1215, 1236, 1287, 1289, 1291, 1296, 1309, 1348, 1381, 1412, 1456, 1460, 1462, 1468, 1471, 1474, 1480, 1489, 1533, 1631, 1651, 1730, 2987, 3026, 3027, 3033, 3040, 3095, 3102, 3109, 3111, 3118, 3125, 3135, 3169, 3185, 3195, 3206, 3212, 3676
Zero-point energy: 716 kJ/mol
Entropy at 298.15 K (vibrations below 60 cm^-1 counted as 60): 556.2 J/(mol K)
Rotational constants (GHz): 0.873, 0.361, 0.314